# Calculated electron affinities of radicals (isolated molecules, 298.15 K, from a machine-learned potential, ±0.02 eV)

| radical | anion | electron affinity (eV) |
| --- | --- | --- |
| COC(=O)[C]1CC(Cc2ccccc2)CO1 | COC(=O)[C-]1CC(Cc2ccccc2)CO1 | 1.044 |
| COC(=O)[C]1CC(CN)CO1 | COC(=O)[C-]1CC(CN)CO1 | 1.045 |
| COC(=O)C1CC(C[NH])CO1 | COC(=O)C1CC(C[NH-])CO1 | 1.073 |
| COC(=O)[C]1CC(C(C)=O)CO1 | COC(=O)[C-]1CC(C(C)=O)CO1 | 1.331 |
| COC(=O)[C]1CC(C(=O)O)CO1 | COC(=O)[C-]1CC(C(=O)O)CO1 | 1.566 |
| COC(=O)C1C[C](C(C)=O)CO1 | COC(=O)C1C[C-](C(C)=O)CO1 | 1.845 |
| COC(=O)C1C[C](C(=O)O)CO1 | COC(=O)C1C[C-](C(=O)O)CO1 | 1.950 |
| [CH2]C(=O)C1COC(C(=O)OC)C1 | [CH2-]C(=O)C1COC(C(=O)OC)C1 | 2.293 |
| COC(=O)C1CC(C([O])=O)CO1 | COC(=O)C1CC(C(=O)[O-])CO1 | 3.747 |